**Torsional energies of CC(=C=O)c1ccncc1 (calculated, gas phase, the rest relaxed at each angle, atoms numbered as in the SMILES, hydrogens last, from a machine-learned potential, ±0.004 eV)**

C1-C2-C5-C6 angle (degrees): torsional energy (eV)
- 0: 0.000
- 15: 0.013
- 30: 0.051
- 45: 0.102
- 60: 0.155
- 75: 0.200
- 90: 0.216
- 105: 0.195
- 120: 0.151
- 135: 0.100
- 150: 0.049
- 165: 0.013
- 180: 0.000
- 195: 0.013
- 210: 0.049
- 225: 0.100
- 240: 0.151
- 255: 0.195
- 270: 0.216
- 285: 0.200
- 300: 0.155
- 315: 0.102
- 330: 0.051
- 345: 0.013